## Enthalpies of homolysis of CSc1cncc(S(C)(=O)=O)c1 (computed, gas phase, 298.15 K, from a machine-learned potential, ±2 kJ/mol)

bond	radicals formed	enthalpy of homolysis (kJ/mol)
C-S	[CH3] + CS(=O)(=O)c1cncc([S])c1	291.2
C-S	CSc1cncc([S](=O)=O)c1 + [CH3]	302.0
C-S	CSc1c[c]cnc1 + C[S](=O)=O	343.4
C-S	C[S] + CS(=O)(=O)c1c[c]cnc1	365.9
C-H	[CH2]Sc1cncc(S(C)(=O)=O)c1 + [H]	397.7
C-H	[CH2]S(=O)(=O)c1cncc(SC)c1 + [H]	436.7
C-H	CSc1[c]ncc(S(C)(=O)=O)c1 + [H]	448.3
C-H	CSc1cn[c]c(S(C)(=O)=O)c1 + [H]	457.1
C-H	CSc1[c]c(S(C)(=O)=O)cnc1 + [H]	474.8